Computed enthalpies of homolysis of O=C(NCF)c1cccc(O)c1 (gas phase, 298.15 K, ±0.02 eV):

{"bond": "O-H", "radicals_formed": "[O]c1cccc(C(=O)NCF)c1 + [H]", "enthalpy_of_homolysis_ev": 3.860}
{"bond": "C-N", "radicals_formed": "O=[C]c1cccc(O)c1 + [NH]CF", "enthalpy_of_homolysis_ev": 4.129}
{"bond": "C-H", "radicals_formed": "O=C(N[CH]F)c1cccc(O)c1 + [H]", "enthalpy_of_homolysis_ev": 4.269}
{"bond": "C-N", "radicals_formed": "[NH]C(=O)c1cccc(O)c1 + [CH2]F", "enthalpy_of_homolysis_ev": 4.310}
{"bond": "C-C", "radicals_formed": "O=[C]NCF + Oc1c[c]ccc1", "enthalpy_of_homolysis_ev": 4.423}
{"bond": "N-H", "radicals_formed": "O=C([N]CF)c1cccc(O)c1 + [H]", "enthalpy_of_homolysis_ev": 4.688}
{"bond": "C-F", "radicals_formed": "[CH2]NC(=O)c1cccc(O)c1 + [F]", "enthalpy_of_homolysis_ev": 4.703}
{"bond": "C-H", "radicals_formed": "O=C(NCF)c1[c]ccc(O)c1 + [H]", "enthalpy_of_homolysis_ev": 4.845}
{"bond": "C-O", "radicals_formed": "O=C(NCF)c1c[c]ccc1 + [OH]", "enthalpy_of_homolysis_ev": 4.868}
{"bond": "C-H", "radicals_formed": "O=C(NCF)c1c[c]cc(O)c1 + [H]", "enthalpy_of_homolysis_ev": 4.905}
{"bond": "C-H", "radicals_formed": "O=C(NCF)c1cc[c]c(O)c1 + [H]", "enthalpy_of_homolysis_ev": 4.994}
{"bond": "C-H", "radicals_formed": "O=C(NCF)c1[c]c(O)ccc1 + [H]", "enthalpy_of_homolysis_ev": 5.019}